**Calculated conformers (isolated molecules, atoms numbered as in the SMILES, hydrogens last, from a machine-learned potential, ±0.1 kcal/mol)**

C[C@@H](c1coc(C#N)n1)[C@@H](c1cnno1)[C@@H](CO)[Si](C)(C)C

conformer: shape, relative energy (kcal/mol)
1: C1-C2-C3-C4 -105°; C1-C2-C10-C11 60°; C2-C10-C11-C12 -140°; C2-C10-C16-C17 160°; C10-C16-C17-O18 -52°, 0.00
2: C1-C2-C3-C4 36°; C1-C2-C10-C11 65°; C2-C10-C11-C12 23°; C2-C10-C16-C17 155°; C10-C16-C17-O18 -61°, 2.05
3: C1-C2-C3-C4 37°; C1-C2-C10-C11 65°; C2-C10-C11-C12 22°; C2-C10-C16-C17 152°; C10-C16-C17-O18 -60°, 2.84
4: C1-C2-C3-C4 -145°; C1-C2-C10-C11 144°; C2-C10-C11-C12 -109°; C2-C10-C16-C17 58°; C10-C16-C17-O18 64°, 2.92
5: C1-C2-C3-C4 -108°; C1-C2-C10-C11 58°; C2-C10-C11-C12 59°; C2-C10-C16-C17 159°; C10-C16-C17-O18 69°, 4.92

CN(C)[C@@H]1C=CC2=CC=C[C@@H]21

1: C1-N2-C4-C5 -170°, 0.00
2: C1-N2-C4-C5 55°, 0.26
3: C1-N2-C4-C5 -168°, 2.18